Conformers (calculated, gas phase, atoms numbered as in the SMILES, hydrogens last, ±0.4 kJ/mol)

**COC[C@@H](C=O)Cc1ccc(F)cc1**

conformer: shape, energy above the lowest (kJ/mol)
- 1: C1-O2-C3-C4 -179°; O2-C3-C4-C5 -66°; C3-C4-C5-O6 138°; C3-C4-C7-C8 59°; C4-C7-C8-C9 81°, 0.0
- 2: C1-O2-C3-C4 -178°; O2-C3-C4-C5 -66°; C3-C4-C5-O6 -122°; C3-C4-C7-C8 58°; C4-C7-C8-C9 80°, 4.1
- 3: C1-O2-C3-C4 -179°; O2-C3-C4-C5 56°; C3-C4-C5-O6 100°; C3-C4-C7-C8 167°; C4-C7-C8-C9 -84°, 5.3
- 4: C1-O2-C3-C4 -176°; O2-C3-C4-C5 66°; C3-C4-C5-O6 146°; C3-C4-C7-C8 -48°; C4-C7-C8-C9 97°, 5.4
- 5: C1-O2-C3-C4 179°; O2-C3-C4-C5 62°; C3-C4-C5-O6 124°; C3-C4-C7-C8 64°; C4-C7-C8-C9 70°, 5.7

**C[Si](C)(C)[C@@H](Cl)CCc1ccc(C(F)(F)F)cc1**

- 1: C1-Si2-C5-Cl6 56°; Si2-C5-C7-C8 176°; C5-C7-C8-C9 -59°; C7-C8-C9-C10 101°; C11-C12-C13-F14 96°, 0.0
- 2: C1-Si2-C5-Cl6 -61°; Si2-C5-C7-C8 175°; C5-C7-C8-C9 -180°; C7-C8-C9-C10 -87°; C11-C12-C13-F14 75°, 4.5
- 3: C1-Si2-C5-Cl6 -61°; Si2-C5-C7-C8 176°; C5-C7-C8-C9 -178°; C7-C8-C9-C10 91°; C11-C12-C13-F14 159°, 4.5
- 4: C1-Si2-C5-Cl6 -48°; Si2-C5-C7-C8 -58°; C5-C7-C8-C9 -177°; C7-C8-C9-C10 83°; C11-C12-C13-F14 26°, 8.4
- 5: C1-Si2-C5-Cl6 173°; Si2-C5-C7-C8 77°; C5-C7-C8-C9 61°; C7-C8-C9-C10 61°; C11-C12-C13-F14 107°, 11.7